**Conformers (calculated, gas phase, atoms numbered as in the SMILES, hydrogens last, machine-learned potential, ±0.4 kJ/mol)**

**C#CN1CCCC[C@@]23CC[C@H]2CS[C@@H](O)[C@@H]13**

conformer: shape | relative energy (kJ/mol)
1: S13-C14-O15-H34 175°; C7 on C8 axial; C9 on C8 equatorial; C10 on C11 equatorial; O15 on C14 axial; N3 on C16 equatorial; hydrogen bond O15-H···N3 2.18 Å | 0.00
2: S13-C14-O15-H34 -48°; C7 on C8 axial; C9 on C8 equatorial; C10 on C11 equatorial; O15 on C14 axial; N3 on C16 equatorial | 2.97
3: S13-C14-O15-H34 -48°; C7 on C8 axial; C9 on C8 equatorial; C10 on C11 equatorial; O15 on C14 axial; N3 on C16 equatorial | 3.97
4: S13-C14-O15-H34 -152°; C7 on C8 axial; C9 on C8 equatorial; C10 on C11 equatorial; O15 on C14 axial; N3 on C16 equatorial | 15.40

**C#CN1CCCCCC1**

conformer: shape; relative energy (kJ/mol)
1: differs in other angles; 0.00
2: differs in other angles; 4.02
3: differs in other angles; 5.77

**C#CN1CCCCC[C@@H]1/C=N\O**

conformer: shape | relative energy (kJ/mol)
1: C8-C9-C10-N11 82°; C10-N11-O12-H26 178° | 0.00
2: C8-C9-C10-N11 80°; C10-N11-O12-H26 178° | 1.69
3: C8-C9-C10-N11 79°; C10-N11-O12-H26 176° | 4.09
4: C8-C9-C10-N11 77°; C10-N11-O12-H26 177° | 6.70

**C#CN1CCc2c1ccn2CC(=O)[C@@H]1CNC[C@@H](NC)C1**

1: C9-N10-C11-C12 101°; N10-C11-C12-O13 113°; C11-C12-C14-C15 -150°; C17-C18-N19-C20 -166°; C12 on C14 axial; N19 on C18 equatorial | 0.00
2: C9-N10-C11-C12 -124°; N10-C11-C12-O13 -97°; C11-C12-C14-C15 -33°; C17-C18-N19-C20 -74°; C12 on C14 axial; N19 on C18 equatorial | 5.39
3: C9-N10-C11-C12 126°; N10-C11-C12-O13 102°; C11-C12-C14-C15 159°; C17-C18-N19-C20 79°; C12 on C14 axial; N19 on C18 equatorial | 14.59
4: C9-N10-C11-C12 85°; N10-C11-C12-O13 -148°; C11-C12-C14-C15 -88°; C17-C18-N19-C20 -65° | 20.55
5: C9-N10-C11-C12 -64°; N10-C11-C12-O13 150°; C11-C12-C14-C15 -67°; C17-C18-N19-C20 -65° | 28.64

**C#CN1CN[C@@H]2NC[C@@H]3CCOCC[C@@H]3C[C@@H]21**

conformer: shape; relative energy (kJ/mol)
1: differs in other angles; 0.00
2: differs in other angles; 0.63
3: differs in other angles; 5.18
4: differs in other angles; 5.77
5: differs in other angles; 10.20

**C#CN1CN[C@@H]2NC[C@@H]3CCOCC[C@H]3C[C@@H]21**

1: differs in other angles; 0.00
2: differs in other angles; 0.02
3: differs in other angles; 1.13
4: differs in other angles; 2.97
5: differs in other angles; 5.03